Calculated tautomeric equilibria (isolated molecules, 298.15 K, ±2 kJ/mol):

tautomer A: tautomer B, ΔH (A to B) (kJ/mol), ΔG (A to B) (kJ/mol), B at equilibrium (%)
CC(=O)NC=COP(=O)(O)O: CC(O)=NC=COP(=O)(O)O, 50.1, 55.0, <1
CC(=O)NC=COP(=O)(O)O: C=C(O)NC=COP(=O)(O)O, 125.1, 124.6, <1
CC(=O)OC=COP(=O)(O)O: C=C(O)OC=COP(=O)(O)O, 92.7, 97.8, <1
O=C(O)CC=COP(=O)(O)O: O=P(O)(O)OC=CC=C(O)O, 98.1, 94.1, <1
O=P(O)(O)OC=CO: O=CCOP(=O)(O)O, -27.0, -24.8, >99
CC(=O)CC=CO[Si](C)(C)C: C=C(O)CC=CO[Si](C)(C)C, 44.1, 48.7, <1
CC(=O)CC=CO[Si](C)(C)C: CC(O)=CC=CO[Si](C)(C)C, 17.4, 21.6, <1
CC(=O)NC=CO[Si](C)(C)C: CC(O)=NC=CO[Si](C)(C)C, 50.6, 57.6, <1
CC(=O)NC=CO[Si](C)(C)C: C=C(O)NC=CO[Si](C)(C)C, 105.3, 105.3, <1
C[Si](C)(C)OC=CCC(=O)O: C[Si](C)(C)OC=CC=C(O)O, 69.0, 74.4, <1
C[Si](C)(C)OC=CN: C[Si](C)(C)OCC=N, 4.5, 4.5, 14
C[Si](C)(C)OC=CO: C[Si](C)(C)OCC=O, -15.8, -14.2, >99
C[Si](C)(C)OC=C[N+](=O)[O-]: C[Si](C)(C)OC=C=[N+]([O-])O, 161.7, 161.0, <1
NC(=O)C=CP: N=C(O)C=CP, 47.9, 49.0, <1
O=C(O)CC=CP: OC(O)=CC=CP, 84.6, 85.0, <1